Computed bonds broken and formed (isolated molecules, 298.15 K, bond dissociation enthalpies in kcal/mol, from a machine-learned potential, ±0.6 kcal/mol)

COC(=O)C(N)C(=O)NCS(C)(=O)=O + [H][H] → COC=O + CS(=O)(=O)CNC(=O)CN: ΔH -2.7 kcal/mol
  broken: C-C in COC(=O)C(N)C(=O)NCS(C)(=O)=O 78.9, H-H in [H][H] 104.1
  formed: C-H in COC=O 99.4, C-H in CS(=O)(=O)CNC(=O)CN 86.3